# Isomers, calculated (gas phase, 298.15 K)

## C9H17N3O (±0.02 eV)

isomer: relative enthalpy (eV)
CO[C@@H]1CCN(C#N)C[C@H]1N(C)C: 2.393
O/N=C\[C@@H]1CCN[C@@H]2CCCN[C@@H]12: 2.385
NC(=O)[C@@H]1CC[C@H]2NCCC[C@@H]2N1: 0.000

## C9H6ClF3O2 (±0.011 eV)

FC(F)(F)O[C@@H]1O[C@@H]1c1ccc(Cl)cc1: 0.034
FC(F)(F)O[C@@H]1O[C@H]1c1ccc(Cl)cc1: 0.000

## C14H15F3O (±0.03 eV)

COC/C=C(\c1ccc(C(F)(F)F)cc1)C1CC1: 1.820
COC/C(=C\c1ccc(C(F)(F)F)cc1)C1CC1: 1.799
OCC/C=C(/c1ccc(C(F)(F)F)cc1)C1CC1: 1.351
OCC/C=C/[C@@H]1C[C@@H]1c1ccc(C(F)(F)F)cc1: 1.307
FC(F)(F)c1ccc([C@@H]2CC[C@H]([C@H]3CO3)C2)cc1: 0.964
COCC1=CCC[C@@H]1c1ccc(C(F)(F)F)cc1: 0.796
COC[C@@H]1CCC=C1c1ccc(C(F)(F)F)cc1: 0.706
CO[C@@H]1CCC=C[C@H]1c1ccc(C(F)(F)F)cc1: 0.615
COc1ccc([C@@H]2CCC=C[C@H]2C(F)(F)F)cc1: 0.520
COc1ccc([C@@H]2C=CCC[C@H]2C(F)(F)F)cc1: 0.489
FC(F)(F)O[C@@H]1C=CCC[C@H]1Cc1ccccc1: 0.111
Cc1ccc([C@@H]2C=CCC[C@H]2OC(F)(F)F)cc1: 0.000

## C11H21N3O3S2 (±0.013 eV)

NC(=O)N1CCO[C@@]1(CCO)CS[C@H]1NCCCS1: 0.171
NC(=O)N1CCO[C@@]1(CCO)CS[C@@H]1NCCCS1: 0.000